Calculated electron affinities of radicals (isolated molecules, 298.15 K, ±2 kJ/mol)

radical: anion | electron affinity (kJ/mol)
COC(C)(C)[CH]C(N)=O: COC(C)(C)[CH-]C(N)=O | 169.4
COC(C)(C)CC([NH])=O: COC(C)(C)CC([NH-])=O | 285.1
[NH]C(=O)C(Br)CBr: [NH-]C(=O)C(Br)CBr | 337.5